Bonds broken and formed (computed, gas phase, 298.15 K, bond dissociation enthalpies in kJ/mol, from a machine-learned potential, ±1.8 kJ/mol):

CC(C#N)[N+](=O)[O-] + water, O -> N#CO + CC[N+](=O)[O-]
Broken: C-C in CC(C#N)[N+](=O)[O-] 450.4, O-H in water, O 496.4
Formed: C-O in N#CO 491.9, C-H in CC[N+](=O)[O-] 400.5
ΔH = 946.8 - 892.4 = 54.4 kJ/mol

CC(C)C#N + water, O -> N#CO + propane, CCC
Broken: C-C in CC(C)C#N 499.2, O-H in water, O 496.4
Formed: C-O in N#CO 491.9, C-H in propane, CCC 411.8
ΔH = 995.6 - 903.7 = 91.9 kJ/mol

CC(C)C(C)C#N + hydrogen bromide, Br -> CC(C)C(C)Br + hydrogen cyanide, C#N
Broken: C-C in CC(C)C(C)C#N 503.3, Br-H in hydrogen bromide, Br 364.7
Formed: C-Br in CC(C)C(C)Br 299.1, C-H in hydrogen cyanide, C#N 528.3
ΔH = 868.0 - 827.4 = 40.6 kJ/mol

CC(Cl)C#N + chlorine, ClCl -> N#CC(Cl)CCl + hydrogen chloride, Cl
Broken: C-H in CC(Cl)C#N 429.9, Cl-Cl in chlorine, ClCl 242.0
Formed: C-Cl in N#CC(Cl)CCl 345.3, H-Cl in hydrogen chloride, Cl 431.1
ΔH = 671.9 - 776.4 = -104.5 kJ/mol

CC([SiH3])C#N + water, O -> N#CC(O)[SiH3] + methane, C
Broken: C-C in CC([SiH3])C#N 335.5, O-H in water, O 496.4
Formed: C-O in N#CC(O)[SiH3] 329.3, C-H in methane, C 438.0
ΔH = 831.9 - 767.3 = 64.6 kJ/mol